# Computed conformers of C=CC(=O)OCc1cccs1 (gas phase, atoms numbered as in the SMILES, hydrogens last, ±0.1 kcal/mol)

conformer	shape	ΔE (kcal/mol)
1	C1-C2-C3-O4 0°; C2-C3-O5-C6 178°; C3-O5-C6-C7 -83°; O5-C6-C7-C8 92°	0.00
2	C1-C2-C3-O4 -177°; C2-C3-O5-C6 -177°; C3-O5-C6-C7 82°; O5-C6-C7-C8 -91°	0.47
3	C1-C2-C3-O4 1°; C2-C3-O5-C6 180°; C3-O5-C6-C7 -178°; O5-C6-C7-C8 -109°	0.73
4	C1-C2-C3-O4 179°; C2-C3-O5-C6 180°; C3-O5-C6-C7 178°; O5-C6-C7-C8 -107°	1.08

19
C=CC(=O)OCc1cccs1 conformer 1, 0.00 kcal/mol
C 1.7435 3.3288 0.7040
C 1.3444 2.5382 -0.2909
C 0.1520 1.6771 -0.1225
O -0.5254 1.6073 0.8730
O -0.0871 0.9749 -1.2460
C -1.2054 0.0649 -1.1724
C -0.8264 -1.2291 -0.5392
C -0.9006 -1.5716 0.7841
C -0.4228 -2.8842 1.0388
C 0.0076 -3.5117 -0.0967
S -0.1654 -2.5131 -1.4722
H 2.6104 3.9641 0.6036
H 1.1949 3.3421 1.6351
H 1.8582 2.4883 -1.2392
H -1.5098 -0.0708 -2.2060
H -2.0069 0.5357 -0.6091
H -1.2721 -0.8929 1.5363
H -0.4002 -3.3432 2.0147
H 0.4113 -4.5048 -0.1954

19
C=CC(=O)OCc1cccs1 conformer 2, 0.47 kcal/mol
C -1.5517 2.7034 -1.6713
C -0.2461 2.4430 -1.6149
C 0.3171 1.0953 -1.3889
O 1.5018 0.8810 -1.2941
O -0.6255 0.1394 -1.3048
C -0.1287 -1.1827 -1.0090
C 0.0968 -1.3731 0.4509
C 1.2446 -1.1467 1.1619
C 1.0867 -1.3933 2.5511
C -0.1791 -1.8002 2.8680
S -1.1784 -1.8838 1.4847
H -1.9068 3.7110 -1.8296
H -2.2821 1.9166 -1.5576
H 0.4995 3.2172 -1.7205
H -0.8998 -1.8492 -1.3839
H 0.7971 -1.3435 -1.5552
H 2.1539 -0.8003 0.6957
H 1.8725 -1.2764 3.2808
H -0.5718 -2.0577 3.8368

19
C=CC(=O)OCc1cccs1 conformer 3, 0.73 kcal/mol
C 1.3097 -2.6084 3.2387
C 1.1962 -1.5888 2.3894
C 0.1775 -1.6259 1.3155
O -0.6114 -2.5178 1.1239
O 0.2410 -0.5131 0.5610
C -0.7161 -0.4734 -0.5160
C -0.4945 0.7714 -1.2952
C -1.2935 1.8801 -1.3334
C -0.7902 2.8956 -2.1909
C 0.3857 2.5342 -2.7835
S 0.8801 0.9674 -2.3082
H 0.6578 -3.4653 3.1441
H 2.0457 -2.6013 4.0285
H 1.8241 -0.7118 2.4420
H -1.7222 -0.4812 -0.0999
H -0.5929 -1.3708 -1.1201
H -2.2095 1.9593 -0.7671
H -1.2742 3.8448 -2.3586
H 0.9867 3.1052 -3.4704

19
C=CC(=O)OCc1cccs1 conformer 4, 1.08 kcal/mol
C -1.0086 2.7470 1.8543
C -0.5467 1.8421 2.7172
C 0.0392 0.5462 2.3139
O 0.4669 -0.2661 3.0980
O 0.0437 0.3629 0.9820
C 0.6129 -0.8919 0.5606
C 0.5145 -0.9735 -0.9188
C -0.3343 -1.7574 -1.6502
C -0.1709 -1.5919 -3.0519
C 0.8003 -0.6806 -3.3541
S 1.5167 -0.0268 -1.9453
H -0.9742 2.5690 0.7900
H -1.4271 3.6789 2.2041
H -0.5707 1.9998 3.7854
H 1.6416 -0.9412 0.9142
H 0.0585 -1.7088 1.0191
H -1.0478 -2.4275 -1.1945
H -0.7438 -2.1208 -3.7970
H 1.1299 -0.3594 -4.3273